Computed conformers (isolated molecules, atoms numbered as in the SMILES, hydrogens last, ±0.4 kJ/mol)

**CC(=O)O/C=C\C=C\c1ccccc1**

| conformer | shape | ΔE (kJ/mol) |
| --- | --- | --- |
| 1 | C1-C2-O4-C5 -179°; C2-O4-C5-C6 -177°; C5-C6-C7-C8 179°; C7-C8-C9-C10 -180° | 0.0 |
| 2 | C1-C2-O4-C5 -179°; C2-O4-C5-C6 -177°; C5-C6-C7-C8 -3°; C7-C8-C9-C10 174° | 12.0 |

**CC(=O)O/C=C\C=C\c1cccs1**

| conformer | shape | ΔE (kJ/mol) |
| --- | --- | --- |
| 1 | C1-C2-O4-C5 180°; C2-O4-C5-C6 178°; C5-C6-C7-C8 -180°; C7-C8-C9-C10 178° | 0.0 |
| 2 | C1-C2-O4-C5 -179°; C2-O4-C5-C6 -179°; C5-C6-C7-C8 -180°; C7-C8-C9-C10 -2° | 4.8 |
| 3 | C1-C2-O4-C5 -179°; C2-O4-C5-C6 -178°; C5-C6-C7-C8 -3°; C7-C8-C9-C10 -180° | 11.3 |

**CC(C)(C)/C=C\C=C\B(O)O**

| conformer | shape | ΔE (kJ/mol) |
| --- | --- | --- |
| 1 | C1-C2-C5-C6 -180°; C5-C6-C7-C8 179°; C7-C8-B9-O10 -1°; C8-B9-O10-H25 180°; C8-B9-O11-H26 0° | 0.0 |
| 2 | C1-C2-C5-C6 -179°; C5-C6-C7-C8 179°; C7-C8-B9-O10 -3°; C8-B9-O10-H25 -1°; C8-B9-O11-H26 -180° | 2.8 |
| 3 | C1-C2-C5-C6 -179°; C5-C6-C7-C8 178°; C7-C8-B9-O10 -1°; C8-B9-O10-H25 -180°; C8-B9-O11-H26 -180° | 10.9 |